Geometry (calculated, isolated molecules, Å, at the energy minimum):

50
C19H27N3O
C 1.70 1.88 1.18
C -0.58 -1.39 -0.07
C 0.39 -3.32 -1.37
H -0.11 2.49 -0.83
H -2.17 3.46 1.20
H -4.45 -1.49 -0.96
N -0.72 -2.36 -1.20
H -1.20 -1.71 0.76
N 2.45 1.47 -1.15
H -3.17 1.41 1.92
H -2.19 3.89 -0.50
C 3.14 -1.00 1.17
C -3.88 -0.12 0.59
H 2.90 -2.65 2.58
H 2.52 -3.32 -0.84
H -0.04 2.58 2.22
H 3.88 -1.60 0.64
C 1.67 -1.32 -0.96
H 1.16 -0.70 -1.69
H -0.84 -1.83 -2.05
H 2.21 2.84 1.12
C -3.95 -0.56 -0.72
H -4.32 -0.71 1.38
C -2.64 1.84 -0.11
H -3.44 -0.12 -2.77
H 2.22 -2.74 -2.49
O 2.44 2.88 -1.20
H 0.36 -4.00 -0.52
N 1.26 -2.39 1.27
C -0.37 2.94 0.13
C 2.12 -0.44 0.18
H 2.75 3.04 -2.10
H 0.45 -2.65 1.81
H 0.11 3.92 0.15
H -2.29 1.99 -2.22
C 2.10 1.03 0.00
C -3.22 1.07 0.89
C 0.19 2.09 1.26
H -0.96 -0.42 -0.41
H -0.31 1.12 1.29
H 2.04 1.38 2.08
C 1.85 -2.72 -1.46
H 3.67 -0.20 1.69
C -3.38 0.21 -1.74
C -2.73 1.39 -1.43
C -1.89 3.11 0.20
C 2.32 -1.85 2.12
C 0.87 -1.33 0.32
H 1.92 -1.22 2.92
H 0.16 -3.89 -2.26

Structure: O/N=C(\CCCCc1ccccc1)[C@@]12CCN[C@@]13CNCC[C@@H]32

14
C5H4F3NO
O 1.09 -1.20 -0.92
C 0.00 0.22 0.70
H 1.65 -1.43 -0.18
H -0.79 0.93 0.87
C 0.84 -0.07 1.89
N -2.58 1.79 -1.13
C -0.72 0.04 -1.69
F 1.45 1.02 2.36
C 0.16 -0.31 -0.52
H -0.09 0.42 -2.49
F 0.11 -0.57 2.90
H -1.18 -0.88 -2.06
C -1.76 1.01 -1.38
F 1.82 -0.98 1.64

Structure: N#CC/C(O)=C/C(F)(F)F

14
C5H4F3NO
H 0.70 0.53 2.09
C 0.26 -0.80 -0.85
F -1.47 -1.98 0.26
F -2.02 -0.17 -0.76
H 0.84 -1.23 -1.64
H 2.53 0.07 -0.78
O 2.09 0.43 -0.00
H -0.88 0.22 1.36
C 0.09 0.68 1.20
C -0.08 2.11 0.99
C 0.80 0.04 0.03
F -1.48 -1.93 -1.90
C -1.17 -1.21 -0.81
N -0.22 3.25 0.82

Structure: N#CC/C(O)=C\C(F)(F)F

30
C11H17NS
H 1.89 -2.33 2.60
H 2.30 -0.29 5.55
H -1.73 -1.27 -0.95
H -1.07 0.98 -3.88
C -1.48 1.49 -3.01
C -1.87 -0.68 -1.85
H 0.83 -2.12 -1.35
C -1.22 0.69 -1.73
N 1.37 -2.32 0.62
H -1.03 2.48 -2.95
C -1.81 1.44 -0.54
H -1.35 2.42 -0.42
H 1.37 -1.52 4.68
H 0.88 1.49 0.94
H -1.46 -1.24 -2.70
H -2.55 1.62 -3.16
H -2.88 1.58 -0.69
C 2.16 -0.77 4.58
C 1.41 -0.33 1.95
C 0.31 0.55 -1.58
H 3.09 -1.24 4.28
C 1.01 0.42 0.84
S 1.68 0.54 3.45
H 0.70 0.07 -2.48
H -1.67 0.88 0.39
H 0.74 1.56 -1.55
H -2.94 -0.58 -2.02
C 0.78 -0.21 -0.37
C 0.99 -1.59 -0.42
C 1.58 -1.70 1.78

Structure: CSc1cncc(CC(C)(C)C)c1

24
C6H10N4O3S
N -0.18 -1.05 -2.70
H 3.00 0.36 -1.24
H -0.43 1.13 0.51
H -1.06 2.42 2.51
C -2.29 0.31 1.17
H -0.96 0.96 3.50
S 1.36 -0.86 0.88
H -2.84 1.24 1.08
C -0.57 1.46 2.62
O 0.59 -0.41 -4.73
H -2.69 -0.24 2.02
C 1.13 -0.67 -0.88
N 0.01 -1.15 -1.39
O 1.77 -2.20 1.10
H -0.67 -1.51 1.35
H -2.44 -0.27 0.26
N -0.11 -0.69 1.52
N 1.93 0.04 -2.98
H 0.50 1.62 2.76
C 0.79 -0.48 -3.42
C -0.82 0.60 1.39
H -0.27 -0.82 -4.91
O 2.16 0.25 1.26
C 2.10 -0.05 -1.68

Structure: CC(C)NS(=O)(=O)c1cnc(O)nn1

30
C8H16BNO4
C -2.06 -3.78 -1.90
H 0.02 1.22 2.28
H 2.09 0.54 1.10
H -2.77 -2.97 -1.71
H -0.97 -1.53 -1.41
H 3.12 0.39 -0.33
H -1.34 -3.47 -2.66
C 0.29 -0.96 0.30
H -1.76 1.66 0.17
H 1.60 1.85 -1.60
H -0.07 3.20 -0.58
C 0.26 2.37 0.03
O 1.30 -0.46 -0.54
O -1.39 -4.16 -0.71
H -2.59 -4.67 -2.24
N -0.52 0.15 0.85
O 0.26 2.11 2.61
C -0.79 1.26 -0.09
H 2.39 2.68 -0.27
C 2.10 0.58 0.01
H -1.39 -0.25 1.16
C -0.52 -1.92 -0.51
H -0.20 -3.55 0.78
C 1.63 1.93 -0.51
O 0.78 4.22 1.69
H -0.84 0.90 -1.12
C -0.67 -3.18 -0.11
H 0.73 -1.48 1.16
H 0.90 4.42 2.62
B 0.42 2.91 1.52

Structure: CO/C=C/[C@@H]1NC[C@@H](B(O)O)CCO1